Computed positions (Å), relaxed molecules. Atoms in the order of the SMILES, hydrogens last

COC(N)(CSC)OC

{"atoms": ["C", "O", "C", "N", "C", "S", "C", "O", "C", "H", "H", "H", "H", "H", "H", "H", "H", "H", "H", "H", "H", "H"],
 "positions": [[0.862, 1.243, 1.65], [-0.007, 0.609, 0.719], [0.615, -0.34, -0.105], [1.31, -1.324, 0.673], [-0.503, -0.898, -0.995], [-1.667, -2.001, -0.177], [-2.756, -0.821, 0.643], [1.63, 0.241, -0.894], [1.224, 1.335, -1.698], [0.255, 1.982, 2.166], [1.267, 0.524, 2.358], [1.687, 1.739, 1.139], [2.052, -1.727, 0.12], [0.666, -2.051, 0.957], [-0.032, -1.493, -1.777], [-1.059, -0.085, -1.461], [-3.204, -0.154, -0.091], [-2.218, -0.246, 1.387], [-3.541, -1.407, 1.115], [0.622, 2.043, -1.128], [0.66, 1.006, -2.573], [2.137, 1.821, -2.031]]}

C=C/C=C(\C(=O)C#CC)c1ccc(C#N)cc1

{"atoms": ["C", "C", "C", "C", "C", "O", "C", "C", "C", "C", "C", "C", "C", "C", "N", "C", "C", "H", "H", "H", "H", "H", "H", "H", "H", "H", "H", "H"],
 "positions": [[4.391, 1.098, 1.666], [3.295, 1.363, 0.942], [2.299, 0.341, 0.695], [1.146, 0.457, -0.003], [0.764, 1.744, -0.661], [1.576, 2.512, -1.144], [-0.653, 2.058, -0.665], [-1.828, 2.337, -0.646], [-3.244, 2.679, -0.634], [0.209, -0.68, -0.108], [-0.048, -1.505, 0.99], [-0.906, -2.589, 0.881], [-1.528, -2.859, -0.339], [-2.423, -3.972, -0.458], [-3.149, -4.869, -0.558], [-1.284, -2.04, -1.444], [-0.425, -0.961, -1.323], [5.133, 1.858, 1.861], [4.567, 0.111, 2.073], [3.14, 2.346, 0.522], [2.504, -0.625, 1.147], [-3.377, 3.758, -0.652], [-3.728, 2.279, 0.255], [-3.736, 2.258, -1.509], [0.41, -1.283, 1.944], [-1.106, -3.22, 1.734], [-1.764, -2.258, -2.387], [-0.235, -0.335, -2.184]]}